**Geometry and vibrations, computed (gas phase, Å, at the energy minimum)**

**O[C@@H](Cc1ccccc1)[C@@H]1c2csnc2[C@H]2CCCN[C@H]12, C17H20N2OS**

Vibrational wavenumbers, cm⁻¹: 21, 30, 43, 86, 89, 105, 122, 166, 194, 221, 238, 284, 313, 330, 353, 382, 391, 411, 414, 453, 466, 482, 506, 514, 533, 597, 629, 643, 665, 691, 709, 718, 761, 768, 802, 807, 821, 837, 842, 858, 864, 867, 888, 911, 919, 931, 984, 986, 998, 1003, 1019, 1025, 1041, 1051, 1087, 1092, 1098, 1108, 1122, 1130, 1148, 1167, 1171, 1184, 1191, 1196, 1200, 1235, 1240, 1246, 1274, 1279, 1301, 1320, 1334, 1339, 1348, 1358, 1365, 1369, 1378, 1383, 1400, 1420, 1424, 1462, 1475, 1479, 1487, 1489, 1489, 1500, 1510, 1534, 1600, 1633, 1654, 2917, 2961, 2986, 3005, 3036, 3041, 3042, 3060, 3092, 3093, 3099, 3100, 3163, 3180, 3189, 3198, 3207, 3236, 3486, 3680
Zero-point energy: 9.409 eV
Entropy at 298.15 K (vibrations below 60 cm^-1 counted as 60): 558.3 J/(mol K)
Rotational constants (GHz): 0.403, 0.188, 0.144

41
O[C@@H](Cc1ccccc1)[C@@H]1c2csnc2[C@H]2CCCN[C@H]12 C17H20N2OS
O 1.7128 -0.3764 -0.6528
C 0.2982 -0.3551 -0.6801
C -0.1246 -0.6253 -2.1180
C 0.2156 0.5130 -3.0396
C 1.4938 0.6433 -3.5826
C 1.8079 1.7214 -4.4017
C 0.8482 2.6870 -4.6884
C -0.4288 2.5663 -4.1527
C -0.7396 1.4852 -3.3345
C -0.2900 -1.3971 0.2854
C -1.7782 -1.2085 0.4561
C -2.9478 -1.5467 -0.1604
S -4.2410 -0.8793 0.7434
N -3.3006 -0.1683 1.9066
C -2.0494 -0.4302 1.6164
C -0.7641 -0.0534 2.2857
C -0.6512 0.0695 3.7906
C 0.8281 0.2888 4.1153
C 1.7080 -0.8003 3.5129
N 1.5290 -0.8942 2.0544
C 0.1322 -1.1872 1.7639
H 1.9686 -0.1569 0.2540
H -0.0688 0.6385 -0.3921
H -1.2009 -0.7988 -2.1430
H 0.3748 -1.5419 -2.4396
H 2.2446 -0.0982 -3.3471
H 2.8031 1.8101 -4.8144
H 1.0930 3.5247 -5.3261
H -1.1828 3.3091 -4.3731
H -1.7369 1.3930 -2.9214
H -0.0125 -2.3915 -0.0703
H -3.1213 -2.1352 -1.0472
H -0.4100 0.8839 1.8393
H -1.0128 -0.8476 4.2632
H -1.2601 0.8914 4.1657
H 1.1438 1.2562 3.7186
H 0.9863 0.3107 5.1938
H 1.4599 -1.7575 3.9932
H 2.7573 -0.5888 3.7127
H 2.1040 -1.6573 1.7126
H -0.1879 -2.0964 2.3012

**O[C@@H](Cc1cnco1)N[C@@H]1CC[C@@H]2CCCC[C@H]2C1, C15H24N2O2**

Vibrational wavenumbers, cm⁻¹: 14, 34, 58, 72, 78, 90, 106, 151, 181, 219, 258, 276, 297, 326, 332, 341, 362, 382, 388, 434, 448, 478, 509, 522, 551, 581, 657, 666, 677, 725, 741, 764, 816, 835, 840, 853, 862, 881, 888, 896, 911, 933, 941, 961, 976, 996, 1010, 1020, 1036, 1057, 1078, 1092, 1104, 1110, 1115, 1125, 1137, 1140, 1147, 1155, 1168, 1180, 1202, 1216, 1235, 1250, 1267, 1272, 1284, 1287, 1308, 1311, 1329, 1335, 1337, 1347, 1354, 1364, 1369, 1374, 1375, 1383, 1387, 1389, 1396, 1403, 1410, 1434, 1474, 1480, 1489, 1489, 1494, 1501, 1505, 1514, 1535, 1551, 1641, 2981, 3000, 3010, 3011, 3017, 3018, 3023, 3028, 3031, 3035, 3057, 3059, 3060, 3064, 3064, 3067, 3085, 3088, 3089, 3128, 3272, 3279, 3564, 3804
Zero-point energy: 10.421 eV
Entropy at 298.15 K (vibrations below 60 cm^-1 counted as 60): 556.8 J/(mol K)
Rotational constants (GHz): 0.487, 0.345, 0.248

43
O[C@@H](Cc1cnco1)N[C@@H]1CC[C@@H]2CCCC[C@H]2C1 C15H24N2O2
O -0.1316 -3.8565 1.9100
C -0.5748 -2.6058 1.4230
C -1.6949 -2.0478 2.3057
C -2.2805 -0.8026 1.7508
C -3.2214 -0.5147 0.8224
N -3.2910 0.8634 0.6351
C -2.4043 1.3302 1.4432
O -1.7392 0.3945 2.1605
N 0.5265 -1.6822 1.3721
C 1.3420 -1.7375 0.1541
C 2.6072 -0.9098 0.3569
C 2.2824 0.5767 0.4612
C 1.5128 1.0979 -0.7509
C 1.1151 2.5702 -0.5523
C -0.1190 2.9732 -1.3709
C -0.1714 2.1781 -2.6676
C -0.3897 0.6911 -2.3639
C 0.2785 0.2457 -1.0510
C 0.6189 -1.2409 -1.1015
H 0.5488 -3.6496 2.5580
H -0.9923 -2.8243 0.4345
H -2.4645 -2.8120 2.3920
H -1.2968 -1.8557 3.3031
H -3.8560 -1.1932 0.2818
H -2.1369 2.3568 1.6195
H 0.2130 -0.7384 1.5486
H 1.6160 -2.7855 0.0191
H 3.1260 -1.2525 1.2525
H 3.2708 -1.0755 -0.4957
H 3.2006 1.1545 0.5892
H 1.6870 0.7614 1.3620
H 2.1737 1.0218 -1.6240
H 1.9617 3.2064 -0.8197
H 0.9235 2.7434 0.5104
H -0.1061 4.0454 -1.5676
H -1.0312 2.7693 -0.8041
H 0.7698 2.3167 -3.2057
H -0.9620 2.5461 -3.3215
H -1.4598 0.4812 -2.3018
H 0.0016 0.0877 -3.1867
H -0.4368 0.4106 -0.2351
H 1.2741 -1.4180 -1.9608
H -0.2901 -1.8195 -1.2850

**O[C@@H](Cc1cnco1)N[C@@H]1CC[C@H]2CCCC[C@@H]2C1, C15H24N2O2**

Vibrational wavenumbers, cm⁻¹: 20, 23, 42, 60, 87, 112, 128, 151, 205, 210, 242, 266, 296, 322, 328, 342, 346, 368, 387, 413, 452, 478, 492, 508, 550, 585, 612, 655, 662, 764, 768, 773, 815, 845, 849, 854, 857, 875, 881, 905, 931, 934, 945, 966, 989, 1008, 1021, 1028, 1059, 1068, 1077, 1082, 1101, 1103, 1114, 1124, 1140, 1152, 1155, 1165, 1181, 1188, 1196, 1230, 1242, 1247, 1269, 1274, 1284, 1292, 1298, 1304, 1322, 1334, 1340, 1350, 1352, 1359, 1369, 1374, 1380, 1383, 1390, 1400, 1404, 1407, 1410, 1440, 1473, 1483, 1487, 1491, 1493, 1495, 1504, 1507, 1524, 1556, 1648, 2928, 2966, 2978, 3004, 3006, 3008, 3009, 3012, 3017, 3021, 3025, 3051, 3060, 3061, 3062, 3068, 3073, 3078, 3094, 3114, 3270, 3287, 3515, 3810
Zero-point energy: 10.408 eV
Entropy at 298.15 K (vibrations below 60 cm^-1 counted as 60): 558.9 J/(mol K)
Rotational constants (GHz): 0.665, 0.176, 0.150

43
O[C@@H](Cc1cnco1)N[C@@H]1CC[C@H]2CCCC[C@@H]2C1 C15H24N2O2
O -0.6641 -2.4553 3.0558
C -1.1252 -1.1594 2.7232
C -1.5202 -0.4120 3.9996
C -2.1297 0.9094 3.7278
C -1.7867 2.1918 3.9860
N -2.7402 3.0497 3.4424
C -3.5888 2.2543 2.8915
O -3.3002 0.9378 3.0113
N -0.1111 -0.4247 2.0102
C -0.1624 -0.5190 0.5500
C 0.2276 -1.9086 0.0642
C 0.2305 -1.9659 -1.4592
C 1.1522 -0.9147 -2.0653
C 1.1562 -0.9638 -3.5891
C 2.0811 0.0922 -4.1840
C 1.7090 1.4855 -3.6879
C 1.6986 1.5386 -2.1642
C 0.7716 0.4828 -1.5707
C 0.7631 0.5300 -0.0475
H 0.2841 -2.3609 3.1861
H -2.0189 -1.3198 2.1094
H -2.2030 -1.0477 4.5620
H -0.6256 -0.2637 4.6063
H -0.9349 2.5586 4.5297
H -4.4862 2.5059 2.3562
H -0.1470 0.5520 2.2762
H -1.1858 -0.3139 0.1954
H 1.2268 -2.1348 0.4491
H -0.4492 -2.6558 0.4786
H 0.5296 -2.9608 -1.7955
H -0.7859 -1.8014 -1.8337
H 2.1747 -1.1155 -1.7148
H 0.1347 -0.7958 -3.9479
H 1.4482 -1.9615 -3.9251
H 3.1117 -0.1288 -3.8900
H 2.0478 0.0554 -5.2738
H 0.7145 1.7462 -4.0624
H 2.4014 2.2285 -4.0866
H 1.4000 2.5310 -1.8180
H 2.7127 1.3643 -1.7880
H -0.2479 0.6881 -1.9269
H 1.7765 0.3553 0.3289
H 0.4604 1.5264 0.2906

**O[C@@H](Cc1cnco1)N[C@@H]1CC[C@H]2CCCC[C@H]2C1, C15H24N2O2**

Vibrational wavenumbers, cm⁻¹: 18, 32, 36, 55, 99, 108, 146, 156, 188, 206, 254, 290, 308, 315, 323, 348, 359, 368, 388, 436, 456, 474, 511, 532, 566, 607, 649, 656, 668, 755, 771, 799, 812, 831, 842, 856, 862, 865, 871, 888, 914, 931, 949, 964, 977, 995, 1024, 1026, 1030, 1061, 1069, 1081, 1096, 1108, 1112, 1115, 1132, 1136, 1143, 1162, 1177, 1183, 1202, 1238, 1240, 1259, 1272, 1274, 1277, 1289, 1300, 1313, 1316, 1335, 1343, 1345, 1354, 1358, 1369, 1374, 1377, 1387, 1389, 1401, 1406, 1415, 1419, 1440, 1466, 1485, 1487, 1489, 1495, 1499, 1505, 1512, 1525, 1559, 1651, 2992, 3000, 3006, 3014, 3015, 3018, 3022, 3026, 3029, 3033, 3034, 3047, 3059, 3061, 3067, 3069, 3074, 3075, 3083, 3120, 3276, 3286, 3494, 3812
Zero-point energy: 10.425 eV
Entropy at 298.15 K (vibrations below 60 cm^-1 counted as 60): 555.1 J/(mol K)
Rotational constants (GHz): 1.042, 0.137, 0.130

43
O[C@@H](Cc1cnco1)N[C@@H]1CC[C@H]2CCCC[C@H]2C1 C15H24N2O2
O -0.9247 -2.3855 1.1931
C -1.2621 -2.0611 -0.1563
C -2.3582 -2.9847 -0.6861
C -1.9349 -4.3982 -0.8222
C -1.7955 -5.2496 -1.8619
N -1.3364 -6.4823 -1.4035
C -1.2193 -6.3167 -0.1343
O -1.5601 -5.0827 0.3132
N -1.7170 -0.7085 -0.2259
C -0.7361 0.3047 0.1807
C -1.4714 1.6106 0.4417
C -0.5017 2.7285 0.8060
C 0.5396 2.9377 -0.2932
C 1.5204 4.0651 0.0333
C 2.5089 3.6876 1.1331
C 3.2520 2.4053 0.7753
C 2.2734 1.2668 0.5076
C 1.2882 1.6331 -0.6046
C 0.3020 0.5067 -0.9181
H -0.7528 -3.3297 1.2527
H -0.3738 -2.1613 -0.7861
H -3.2212 -2.9083 -0.0198
H -2.6576 -2.6303 -1.6709
H -1.9955 -5.0688 -2.9021
H -0.8906 -7.0251 0.6043
H -2.5375 -0.6221 0.3646
H -0.2346 -0.0007 1.1057
H -2.0281 1.8794 -0.4613
H -2.2013 1.4660 1.2428
H -0.0134 2.4871 1.7532
H -1.0480 3.6605 0.9670
H -0.0107 3.2194 -1.1986
H 2.0855 4.3095 -0.8714
H 0.9660 4.9644 0.3120
H 1.9806 3.5470 2.0797
H 3.2156 4.5042 1.2895
H 3.8526 2.5793 -0.1232
H 3.9451 2.1310 1.5720
H 1.7374 1.0314 1.4305
H 2.8123 0.3599 0.2232
H 1.8857 1.8095 -1.5066
H 0.8569 -0.4179 -1.0953
H -0.2397 0.7388 -1.8397